Calculated torsional energies (isolated molecules, the rest relaxed at each angle, atoms numbered as in the SMILES, hydrogens last, ±0.1 kcal/mol)

CP(C)[C@@H]1CC(=O)N1

| C1-P2-C4-C5 angle (degrees) | relative energy (kcal/mol) |
| --- | --- |
| 0 | 5.3 |
| 60 | 0.0 |
| 120 | 3.7 |
| 180 | 0.5 |
| 240 | 3.7 |
| 300 | 0.8 |

C=CCC(F)(F)F

| C1-C2-C3-C4 angle (degrees) | relative energy (kcal/mol) |
| --- | --- |
| 0 | 1.5 |
| 60 | 2.1 |
| 120 | 0.0 |
| 180 | 1.8 |
| 240 | 0.0 |
| 300 | 2.1 |

FC(F)(F)[C@@H]1C=CC1

| F1-C2-C5-C6 angle (degrees) | relative energy (kcal/mol) |
| --- | --- |
| 0 | 3.9 |
| 60 | 0.2 |
| 120 | 3.9 |
| 180 | 0.2 |
| 240 | 3.9 |
| 300 | 0.2 |